## Calculated deprotonation enthalpies (isolated molecules, 298.15 K, ±0.02 eV)

### Nc1ccc2nc[nH]c2c1

ion formed: atom | deprotonation enthalpy (eV)
- Nc1ccc2nc[n-]c2c1: N | 14.878
- [NH-]c1ccc2nc[nH]c2c1: N | 15.849

### Nc1nc2ccc(-c3ccccc3)cc2[nH]1

- Nc1nc2ccc(-c3ccccc3)cc2[n-]1: N | 14.588
- [NH-]c1nc2ccc(-c3ccccc3)cc2[nH]1: N | 14.995

### Nc1nc2ccc(Br)cc2[nH]1

- Nc1nc2ccc(Br)cc2[n-]1: N | 14.469
- [NH-]c1nc2ccc(Br)cc2[nH]1: N | 14.927

### Nc1nc2ccc(C=O)cc2[nH]1

- Nc1nc2ccc(C=O)cc2[n-]1: N | 14.323
- [NH-]c1nc2ccc(C=O)cc2[nH]1: N | 14.662